Calculated conformers (gas phase, atoms numbered as in the SMILES, hydrogens last, from a machine-learned potential, ±0.1 kcal/mol)

C[C@]12C[C@](N)(C#N)C[C@@](Cl)(C(F)F)C[C@]1(C(F)(F)F)CC[C@@H]2CO:

| conformer | shape | energy above the lowest (kcal/mol) |
| --- | --- | --- |
| 1 | C3-C4-N5-H30 -172°; C8-C9-C11-F12 -171°; C14-C15-C16-F17 -166°; C21-C22-C23-O24 178°; C22-C23-O24-H44 -176° | 0.00 |
| 2 | C3-C4-N5-H30 -171°; C8-C9-C11-F12 66°; C14-C15-C16-F17 -50°; C21-C22-C23-O24 176°; C22-C23-O24-H44 -71° | 0.19 |
| 3 | C3-C4-N5-H30 -171°; C8-C9-C11-F12 -177°; C14-C15-C16-F17 -169°; C21-C22-C23-O24 68°; C22-C23-O24-H44 -176° | 0.47 |
| 4 | C3-C4-N5-H30 -59°; C8-C9-C11-F12 -171°; C14-C15-C16-F17 -167°; C21-C22-C23-O24 63°; C22-C23-O24-H44 63° | 1.32 |
| 5 | C3-C4-N5-H30 -175°; C8-C9-C11-F12 -52°; C14-C15-C16-F17 -166°; C21-C22-C23-O24 -46°; C22-C23-O24-H44 173° | 1.99 |

CS(=O)(=O)[C@H]1C[C@H](CCC[C@H]2CNC[C@@H](C(F)(F)F)C2)[C@H](CO)N1:

| conformer | shape | energy above the lowest (kcal/mol) |
| --- | --- | --- |
| 1 | C1-S2-C5-C6 74°; C6-C7-C8-C9 157°; C7-C8-C9-C10 180°; C8-C9-C10-C11 -175°; C9-C10-C11-C12 176°; C10 on C11 equatorial; C16 on C15 equatorial | 0.00 |
| 2 | C1-S2-C5-C6 170°; C6-C7-C8-C9 68°; C7-C8-C9-C10 180°; C8-C9-C10-C11 177°; C9-C10-C11-C12 66°; C10 on C11 equatorial; C16 on C15 equatorial | 1.11 |
| 3 | C1-S2-C5-C6 -66°; C6-C7-C8-C9 66°; C7-C8-C9-C10 174°; C8-C9-C10-C11 -179°; C9-C10-C11-C12 171°; C10 on C11 equatorial; C16 on C15 equatorial | 1.14 |
| 4 | C1-S2-C5-C6 -177°; C6-C7-C8-C9 162°; C7-C8-C9-C10 -177°; C8-C9-C10-C11 -94°; C9-C10-C11-C12 59°; C10 on C11 equatorial; C16 on C15 equatorial | 1.29 |
| 5 | C1-S2-C5-C6 -58°; C6-C7-C8-C9 -53°; C7-C8-C9-C10 175°; C8-C9-C10-C11 95°; C9-C10-C11-C12 177°; C10 on C11 equatorial; C16 on C15 equatorial | 2.67 |

CS(=O)(=O)[C@H]1C[C@H](CCC[C@@H]2CNC[C@H](C(F)(F)F)C2)[C@@H](CO)N1:

| conformer | shape | energy above the lowest (kcal/mol) |
| --- | --- | --- |
| 1 | C1-S2-C5-C6 -176°; C6-C7-C8-C9 74°; C7-C8-C9-C10 92°; C8-C9-C10-C11 -59°; C9-C10-C11-C12 -64°; C10 on C11 equatorial; C16 on C15 equatorial | 0.00 |
| 2 | C1-S2-C5-C6 -175°; C6-C7-C8-C9 173°; C7-C8-C9-C10 -176°; C8-C9-C10-C11 -177°; C9-C10-C11-C12 68°; C10 on C11 equatorial; C16 on C15 equatorial; hydrogen bond O23-H···O3 1.93 Å | 1.28 |
| 3 | C1-S2-C5-C6 -173°; C6-C7-C8-C9 65°; C7-C8-C9-C10 54°; C8-C9-C10-C11 55°; C9-C10-C11-C12 -178°; C10 on C11 equatorial; C16 on C15 equatorial | 3.08 |
| 4 | C1-S2-C5-C6 -179°; C6-C7-C8-C9 88°; C7-C8-C9-C10 -65°; C8-C9-C10-C11 -60°; C9-C10-C11-C12 -61°; C10 on C11 equatorial; C16 on C15 equatorial | 4.02 |
| 5 | C1-S2-C5-C6 -179°; C6-C7-C8-C9 67°; C7-C8-C9-C10 56°; C8-C9-C10-C11 64°; C9-C10-C11-C12 44°; C10 on C11 equatorial; C16 on C15 equatorial | 4.94 |

O=C(O)c1nccc(S)n1:

| conformer | shape | energy above the lowest (kcal/mol) |
| --- | --- | --- |
| 1 | O1-C2-O3-H11 180°; O1-C2-C4-N5 -180°; C7-C8-S9-H14 179°; hydrogen bond O3-H···N5 1.97 Å | 0.00 |
| 2 | O1-C2-O3-H11 180°; O1-C2-C4-N5 0°; C7-C8-S9-H14 180°; hydrogen bond O3-H···N10 1.98 Å | 1.31 |
| 3 | O1-C2-O3-H11 180°; O1-C2-C4-N5 1°; C7-C8-S9-H14 0°; hydrogen bond O3-H···N10 1.98 Å | 1.88 |
| 4 | O1-C2-O3-H11 0°; O1-C2-C4-N5 179°; C7-C8-S9-H14 179° | 2.82 |
| 5 | O1-C2-O3-H11 0°; O1-C2-C4-N5 1°; C7-C8-S9-H14 -180° | 3.05 |

COC(=O)[C@H](F)CC(=O)O:

| conformer | shape | energy above the lowest (kcal/mol) |
| --- | --- | --- |
| 1 | C1-O2-C3-O4 -5°; O2-C3-C5-F6 -12°; C3-C5-C7-C8 58°; C5-C7-C8-O9 -16°; C7-C8-O10-H17 178° | 0.00 |
| 2 | C1-O2-C3-O4 -1°; O2-C3-C5-F6 -80°; C3-C5-C7-C8 -67°; C5-C7-C8-O9 -6°; C7-C8-O10-H17 -180° | 0.15 |
| 3 | C1-O2-C3-O4 0°; O2-C3-C5-F6 -9°; C3-C5-C7-C8 -165°; C5-C7-C8-O9 24°; C7-C8-O10-H17 -178° | 0.30 |
| 4 | C1-O2-C3-O4 4°; O2-C3-C5-F6 172°; C3-C5-C7-C8 54°; C5-C7-C8-O9 -28°; C7-C8-O10-H17 178° | 0.92 |
| 5 | C1-O2-C3-O4 -2°; O2-C3-C5-F6 170°; C3-C5-C7-C8 -81°; C5-C7-C8-O9 -37°; C7-C8-O10-H17 177° | 1.43 |

CN(C)c1ccnc(C(=O)O)n1:

| conformer | shape | energy above the lowest (kcal/mol) |
| --- | --- | --- |
| 1 | C1-N2-C4-C5 -172°; N7-C8-C9-O10 180°; C8-C9-O11-H21 0°; hydrogen bond O11-H···N7 1.94 Å | 0.00 |
| 2 | C1-N2-C4-C5 173°; N7-C8-C9-O10 1°; C8-C9-O11-H21 0°; hydrogen bond O11-H···N12 1.94 Å | 2.18 |
| 3 | C1-N2-C4-C5 10°; N7-C8-C9-O10 -177°; C8-C9-O11-H21 -180° | 4.16 |
| 4 | C1-N2-C4-C5 169°; N7-C8-C9-O10 -1°; C8-C9-O11-H21 180° | 4.57 |